## Conformers, calculated (gas phase, atoms numbered as in the SMILES, hydrogens last, machine-learned potential, ±0.4 kJ/mol)

### Cc1ccc(CSC(=O)C[SiH3])cc1

conformer,shape,energy above the lowest (kJ/mol)
1,C4-C5-C6-S7 -79°; C5-C6-S7-C8 -82°; C6-S7-C8-O9 -7°; S7-C8-C10-Si11 -95°,0.00
2,C4-C5-C6-S7 86°; C5-C6-S7-C8 -92°; C6-S7-C8-O9 -4°; S7-C8-C10-Si11 -100°,0.02
3,C4-C5-C6-S7 76°; C5-C6-S7-C8 82°; C6-S7-C8-O9 8°; S7-C8-C10-Si11 100°,0.08
4,C4-C5-C6-S7 91°; C5-C6-S7-C8 -91°; C6-S7-C8-O9 -1°; S7-C8-C10-Si11 98°,1.16
5,C4-C5-C6-S7 88°; C5-C6-S7-C8 -176°; C6-S7-C8-O9 2°; S7-C8-C10-Si11 103°,4.25

### N#CCC(=O)SCC(N)=O

conformer,shape,energy above the lowest (kJ/mol)
1,C2-C3-C4-O5 17°; C3-C4-S6-C7 -175°; C4-S6-C7-C8 -88°; S6-C7-C8-N9 84°; C7-C8-N9-H15 -175°; hydrogen bond N9-H···O5 2.12 Å,0.00
2,C2-C3-C4-O5 -38°; C3-C4-S6-C7 178°; C4-S6-C7-C8 -86°; S6-C7-C8-N9 85°; C7-C8-N9-H15 -6°; hydrogen bond N9-H···O5 2.12 Å,0.51
3,C2-C3-C4-O5 -66°; C3-C4-S6-C7 -177°; C4-S6-C7-C8 -87°; S6-C7-C8-N9 85°; C7-C8-N9-H15 -176°; hydrogen bond N9-H···O5 2.12 Å,1.00
4,C2-C3-C4-O5 25°; C3-C4-S6-C7 -174°; C4-S6-C7-C8 -81°; S6-C7-C8-N9 -10°; C7-C8-N9-H15 176°,10.89
5,C2-C3-C4-O5 94°; C3-C4-S6-C7 176°; C4-S6-C7-C8 74°; S6-C7-C8-N9 19°; C7-C8-N9-H15 -10°,11.89